# Conformers of O=C(OCCOB(O)O)c1nc(C(F)(F)F)nn1/C=N\O (calculated, gas phase, atoms numbered as in the SMILES, hydrogens last, from a machine-learned potential, ±0.1 kcal/mol)

conformer	shape	energy above the lowest (kcal/mol)
1	O1-C2-O3-C4 0°; C2-O3-C4-C5 174°; O3-C4-C5-O6 -69°; C4-C5-O6-B7 170°; C5-O6-B7-O8 -179°; hydrogen bond O21-H···N17 1.80 Å	0.00
2	O1-C2-O3-C4 0°; C2-O3-C4-C5 -173°; O3-C4-C5-O6 73°; C4-C5-O6-B7 -94°; C5-O6-B7-O8 -165°; hydrogen bond O21-H···N17 1.81 Å	1.85
3	O1-C2-O3-C4 2°; C2-O3-C4-C5 -72°; O3-C4-C5-O6 -54°; C4-C5-O6-B7 93°; C5-O6-B7-O8 -174°	4.44
4	O1-C2-O3-C4 1°; C2-O3-C4-C5 -85°; O3-C4-C5-O6 -176°; C4-C5-O6-B7 -180°; C5-O6-B7-O8 -1°	5.29